Conformers, computed (isolated molecules, atoms numbered as in the SMILES, hydrogens last, ±0.4 kJ/mol)

NC/C=C\C=C=O

conformer	shape	relative energy (kJ/mol)
1	H8-N1-C2-C3 53°; N1-C2-C3-C4 -112°; C3-C4-C5-C6 -180°	0.00
2	H8-N1-C2-C3 -178°; N1-C2-C3-C4 -124°; C3-C4-C5-C6 180°	0.08
3	H8-N1-C2-C3 173°; N1-C2-C3-C4 57°; C3-C4-C5-C6 173°	0.56
4	H8-N1-C2-C3 -178°; N1-C2-C3-C4 -143°; C3-C4-C5-C6 -32°	4.18

CN(c1ccccc1)c1cccc(C#Cc2ccccc2)n1

conformer	shape	relative energy (kJ/mol)
1	C1-N2-C3-C4 -67°; C1-N2-C9-C10 176°	0.00
2	C1-N2-C3-C4 -110°; C1-N2-C9-C10 -177°	0.05
3	C1-N2-C3-C4 -113°; C1-N2-C9-C10 -176°	0.05
4	C1-N2-C3-C4 -126°; C1-N2-C9-C10 -170°	0.63
5	C1-N2-C3-C4 -132°; C1-N2-C9-C10 -167°	0.77

C#CCOC(=O)[C@H](O)Br

conformer	shape	relative energy (kJ/mol)
1	C2-C3-O4-C5 -82°; C3-O4-C5-O6 2°; O4-C5-C7-O8 -159°; C5-C7-O8-H14 -28°; hydrogen bond O8-H···O6 2.16 Å	0.00
2	C2-C3-O4-C5 178°; C3-O4-C5-O6 4°; O4-C5-C7-O8 -159°; C5-C7-O8-H14 -29°; hydrogen bond O8-H···O6 2.17 Å	0.24
3	C2-C3-O4-C5 177°; C3-O4-C5-O6 -2°; O4-C5-C7-O8 33°; C5-C7-O8-H14 -44°	7.58
4	C2-C3-O4-C5 83°; C3-O4-C5-O6 0°; O4-C5-C7-O8 36°; C5-C7-O8-H14 -43°	8.54
5	C2-C3-O4-C5 -81°; C3-O4-C5-O6 -5°; O4-C5-C7-O8 34°; C5-C7-O8-H14 -45°	9.00

O=C[C@H](/C=C/CO)c1ccc(F)cc1

conformer	shape	relative energy (kJ/mol)
1	O1-C2-C3-C4 4°; C2-C3-C4-C5 -132°; C4-C5-C6-O7 -118°; C5-C6-O7-H21 58°; C2-C3-C8-C9 -128°	0.00
2	O1-C2-C3-C4 5°; C2-C3-C4-C5 -131°; C4-C5-C6-O7 -4°; C5-C6-O7-H21 -61°; C2-C3-C8-C9 -130°	0.41
3	O1-C2-C3-C4 11°; C2-C3-C4-C5 125°; C4-C5-C6-O7 -119°; C5-C6-O7-H21 56°; C2-C3-C8-C9 -130°	1.62
4	O1-C2-C3-C4 6°; C2-C3-C4-C5 122°; C4-C5-C6-O7 7°; C5-C6-O7-H21 61°; C2-C3-C8-C9 -128°	2.33
5	O1-C2-C3-C4 2°; C2-C3-C4-C5 -136°; C4-C5-C6-O7 123°; C5-C6-O7-H21 170°; C2-C3-C8-C9 52°	4.89

O=C[C@H](/C=C\CO)c1ccc(F)cc1

conformer	shape	relative energy (kJ/mol)
1	O1-C2-C3-C4 -82°; C2-C3-C4-C5 83°; C4-C5-C6-O7 0°; C5-C6-O7-H21 -64°; C2-C3-C8-C9 -115°; hydrogen bond O7-H···O1 1.93 Å	0.00
2	O1-C2-C3-C4 8°; C2-C3-C4-C5 130°; C4-C5-C6-O7 54°; C5-C6-O7-H21 47°; C2-C3-C8-C9 -124°	5.75
3	O1-C2-C3-C4 8°; C2-C3-C4-C5 136°; C4-C5-C6-O7 43°; C5-C6-O7-H21 49°; C2-C3-C8-C9 -119°	5.86
4	O1-C2-C3-C4 6°; C2-C3-C4-C5 135°; C4-C5-C6-O7 -123°; C5-C6-O7-H21 52°; C2-C3-C8-C9 55°	8.18

CO[C@H](O)C[C@H]1NCS[C@@H]1C(C)C

conformer	shape	relative energy (kJ/mol)
1	C1-O2-C3-O4 -62°; O2-C3-O4-H18 -80°; O2-C3-C5-C6 62°; C3-C5-C6-N7 70°; S9-C10-C11-C12 62°; hydrogen bond O4-H···N7 1.97 Å	0.00
2	C1-O2-C3-O4 -63°; O2-C3-O4-H18 -80°; O2-C3-C5-C6 63°; C3-C5-C6-N7 71°; S9-C10-C11-C12 -59°; hydrogen bond O4-H···N7 1.98 Å	3.96
3	C1-O2-C3-O4 -158°; O2-C3-O4-H18 -81°; O2-C3-C5-C6 56°; C3-C5-C6-N7 63°; S9-C10-C11-C12 173°; hydrogen bond O4-H···N7 1.93 Å	15.18
4	C1-O2-C3-O4 -66°; O2-C3-O4-H18 92°; O2-C3-C5-C6 -175°; C3-C5-C6-N7 65°; S9-C10-C11-C12 61°	18.98